Computed electron affinities of radicals (gas phase, 298.15 K, from a machine-learned potential, ±0.5 kcal/mol)

radical: anion, electron affinity (kcal/mol)
C=CC[N]c1cccc(C#N)c1: C=CC[N-]c1cccc(C#N)c1, 53.7
[CH2]C(=O)Oc1csc(O)n1: [CH2-]C(=O)Oc1csc(O)n1, 52.2
CC(=O)Oc1csc([O])n1: CC(=O)Oc1csc([O-])n1, 67.9